Reaction enthalpies from bond strengths (calculated, isolated molecules, 298.15 K, bond dissociation enthalpies in kJ/mol, ±2 kJ/mol)

C#CCCCCC + [H][H] (hydrogen) -> C#CC (propyne) + CCCC (butane)
Broken: C-C in C#CCCCCC 328.3, H-H in [H][H] (hydrogen) 435.4
Formed: C-H in C#CC (propyne) 382.9, C-H in CCCC (butane) 423.9
ΔH = 763.7 - 806.8 = -43.1 kJ/mol

O=C(O)c1cc2cccc(Cl)c2[nH]1 + C (methane) -> CO (methanol) + O=Cc1cc2cccc(Cl)c2[nH]1
Broken: O-C in O=C(O)c1cc2cccc(Cl)c2[nH]1 461.4, C-H in C (methane) 438.0
Formed: O-C in CO (methanol) 384.1, C-H in O=Cc1cc2cccc(Cl)c2[nH]1 387.3
ΔH = 899.4 - 771.4 = 128.0 kJ/mol